## Geometry (computed, gas phase, Å, at the energy minimum)

### CC(=O)O/C=C/C=C\C=C/CC(=O)O, C10H12O4

Rotational constants (GHz): 3.356, 0.144, 0.139

26
CC(=O)O/C=C/C=C\C=C/CC(=O)O
C 1.0330 -0.7754 5.8746
C 0.0795 -1.2099 4.8071
O -0.8334 -1.9758 4.9381
O 0.3942 -0.6060 3.6242
C -0.3977 -0.9074 2.5399
C -0.1246 -0.3602 1.3519
C -0.9394 -0.6534 0.1934
C -0.7604 -0.1649 -1.0533
C 0.2892 0.7476 -1.4614
C 0.4546 1.2223 -2.7066
C -0.4198 0.8825 -3.8735
C 0.2341 1.1796 -5.1963
O 1.2724 1.7604 -5.3650
O -0.5142 0.7165 -6.2195
H 0.7493 -1.2298 6.8163
H 2.0427 -1.0756 5.6018
H 1.0219 0.3090 5.9573
H -1.2118 -1.5885 2.7364
H 0.7207 0.3090 1.2705
H -1.7698 -1.3300 0.3577
H -1.4664 -0.4791 -1.8112
H 0.9925 1.0759 -0.7077
H 1.2680 1.9048 -2.9114
H -0.7192 -0.1655 -3.8806
H -1.3512 1.4567 -3.8552
H -0.0442 0.9568 -7.0277

### C=CCS/C=C/c1ccccc1, C11H12S

Rotational constants (GHz): 1.796, 0.350, 0.301

24
C=CCS/C=C/c1ccccc1
C -2.0555 0.1022 -3.2562
C -0.8701 -0.3258 -3.6899
C -0.2604 -1.6206 -3.2734
S 1.2849 -1.3902 -2.3405
C 0.6713 -0.5499 -0.9397
C 1.2144 -0.6930 0.2778
C 0.8239 0.0587 1.4729
C 0.0134 1.1996 1.4238
C -0.3507 1.8602 2.5877
C 0.0950 1.4048 3.8260
C 0.9122 0.2829 3.8881
C 1.2734 -0.3806 2.7218
H -2.4628 1.0504 -3.5755
H -2.6513 -0.4949 -2.5777
H -0.2811 0.2884 -4.3603
H -0.9537 -2.2131 -2.6786
H 0.0421 -2.2091 -4.1398
H -0.1423 0.1408 -1.1275
H 1.9980 -1.4303 0.4141
H -0.3208 1.5830 0.4697
H -0.9759 2.7402 2.5298
H -0.1842 1.9261 4.7305
H 1.2705 -0.0754 4.8427
H 1.9098 -1.2545 2.7741

### C=CCS/C=C\c1ccccc1, C11H12S

Rotational constants (GHz): 2.600, 0.344, 0.312

24
C=CCS/C=C\c1ccccc1
C -2.6786 -3.7298 0.0589
C -2.9759 -2.5266 -0.4313
C -2.9764 -1.2833 0.3900
S -1.7368 -0.0729 -0.1657
C -0.2878 -0.9780 0.1880
C 0.9757 -0.5225 0.2417
C 1.4882 0.8291 0.0247
C 2.7516 1.1470 0.5413
C 3.2941 2.4137 0.3855
C 2.5876 3.3938 -0.3049
C 1.3421 3.0886 -0.8411
C 0.7962 1.8202 -0.6815
H -2.6791 -4.6091 -0.5681
H -2.4356 -3.8624 1.1054
H -3.2076 -2.4087 -1.4831
H -2.8105 -1.5040 1.4434
H -3.9210 -0.7478 0.2968
H -0.4667 -2.0295 0.3754
H 1.7237 -1.2593 0.5105
H 3.3054 0.3863 1.0762
H 4.2680 2.6358 0.7986
H 3.0085 4.3810 -0.4311
H 0.7932 3.8378 -1.3941
H -0.1585 1.6005 -1.1353

### C=C[C@@H](CCl)S/C=C/C(C)=O, C8H11ClOS

Rotational constants (GHz): 1.472, 0.349, 0.332

22
C=C[C@@H](CCl)S/C=C/C(C)=O
C 2.5357 -0.9095 1.1964
C 1.5370 -0.6140 2.0262
C 0.8415 0.7081 2.1175
C 1.4626 1.8541 1.3417
Cl 3.0403 2.3303 2.0334
S -0.9146 0.5399 1.6225
C -0.7510 -0.0701 0.0101
C -1.7641 -0.1616 -0.8632
C -1.5215 -0.7449 -2.2040
C -2.7211 -0.8388 -3.1103
O -0.4205 -1.1241 -2.5543
H 2.9713 -0.1801 0.5282
H 2.9611 -1.9019 1.1836
H 1.1440 -1.3785 2.6852
H 0.7559 1.0020 3.1655
H 1.6286 1.5919 0.2997
H 0.8227 2.7286 1.3905
H 0.2272 -0.4352 -0.2857
H -2.7623 0.1778 -0.6174
H -3.1591 0.1497 -3.2521
H -2.4303 -1.2581 -4.0675
H -3.4834 -1.4657 -2.6459

### NCC(=O)NCF, C3H7FN2O

Rotational constants (GHz): 4.400, 1.635, 1.319

14
NCC(=O)NCF
N -0.9213 1.3016 -1.2073
C 0.2752 0.5074 -1.4687
C 0.7152 -0.3113 -0.2654
O 1.8275 -0.7921 -0.1991
N -0.2537 -0.4907 0.6787
C 0.0137 -1.1325 1.9069
F 0.3537 -0.2068 2.8874
H -0.6778 2.1907 -0.7936
H -1.4136 1.5002 -2.0651
H 0.0562 -0.2100 -2.2594
H 1.1463 1.0809 -1.7872
H -1.1110 0.0182 0.5308
H -0.8690 -1.6547 2.2640
H 0.8586 -1.8009 1.7782

### CSCc1nn[nH]c1/C(C)=C/Cl, C7H10ClN3S

Rotational constants (GHz): 0.872, 0.523, 0.348

22
CSCc1nn[nH]c1/C(C)=C/Cl
C -0.2173 -1.3923 3.1515
S -1.5524 -0.6804 2.1766
C -1.1589 -1.4030 0.5574
C 0.1711 -1.0209 0.0220
N 1.2487 -1.8398 0.1842
N 2.2871 -1.3130 -0.3981
N 1.8822 -0.1582 -0.9396
C 0.5696 0.0882 -0.7028
C -0.1135 1.2737 -1.2136
C 0.4150 1.8789 -2.4795
C -1.1566 1.7510 -0.5226
Cl -2.0870 3.1100 -1.0245
H 0.7524 -1.0896 2.7654
H -0.3399 -1.0177 4.1645
H -0.2857 -2.4777 3.1557
H -1.2083 -2.4878 0.6350
H -1.9552 -1.0662 -0.1062
H 2.5454 0.4076 -1.4388
H 0.4928 1.1241 -3.2616
H 1.4110 2.2982 -2.3197
H -0.2273 2.6816 -2.8270
H -1.4731 1.3334 0.4217